# Computed conformers (gas phase, atoms numbered as in the SMILES, hydrogens last, ±0.1 kcal/mol)

## CC(=O)N[C@@H](N)C(=O)NCOC(C)=O

conformer  shape                                                                                                                                                          relative energy (kcal/mol)
1          C1-C2-N4-C5 174°; C2-N4-C5-N6 69°; N4-C5-N6-H20 51°; N4-C5-C7-O8 20°; C5-C7-N9-C10 179°                                                                        0.00
2          C1-C2-N4-C5 -172°; C2-N4-C5-N6 153°; N4-C5-N6-H20 126°; N4-C5-C7-O8 -121°; C5-C7-N9-C10 -173°; hydrogen bond N6-H···O8 2.09 Å; hydrogen bond N9-H···O3 1.94 Å  1.23
3          C1-C2-N4-C5 173°; C2-N4-C5-N6 69°; N4-C5-N6-H20 50°; N4-C5-C7-O8 23°; C5-C7-N9-C10 -173°                                                                       2.02
4          C1-C2-N4-C5 -172°; C2-N4-C5-N6 155°; N4-C5-N6-H20 125°; N4-C5-C7-O8 -121°; C5-C7-N9-C10 178°; hydrogen bond N6-H···O8 2.09 Å; hydrogen bond N9-H···O3 1.91 Å   2.71

## CC(=O)[C@@H]1CCC[C@@H](C(C)(C)C)O1

conformer  shape                                                                      relative energy (kcal/mol)
1          C1-C2-C4-C5 166°; C7-C8-C9-C10 -176°; C2 on C4 axial; C9 on C8 equatorial  0.00
2          C1-C2-C4-C5 -53°; C7-C8-C9-C10 -59°; C2 on C4 axial; C9 on C8 equatorial   1.78
3          C1-C2-C4-C5 162°; C7-C8-C9-C10 -56°                                        3.93
4          C1-C2-C4-C5 99°; C7-C8-C9-C10 56°                                          4.52
5          C1-C2-C4-C5 -66°; C7-C8-C9-C10 67°                                         4.83

## CC(=O)[C@@H]1CCC[C@H](C(C)(C)C)O1

conformer  shape                                                                          relative energy (kcal/mol)
1          C1-C2-C4-C5 110°; C7-C8-C9-C10 -63°; C2 on C4 equatorial; C9 on C8 equatorial  0.00
2          C1-C2-C4-C5 -60°; C7-C8-C9-C10 57°; C2 on C4 equatorial; C9 on C8 equatorial   3.03
3          C1-C2-C4-C5 143°; C7-C8-C9-C10 -67°                                            4.77